Chain link cut from diamond, C45H60, heated, 1.5 ps at each temperature, computed

temperature (K): 300, 700, 1100, 1600, 2200
bonds left from before heating: 100%, 100%, 100%, 100%, 100%
pieces: 1, 1, 1, 1, 1
outcome: holds its shape, holds its shape, holds its shape, holds its shape, holds its shape